Computed enthalpies of homolysis (gas phase, 298.15 K, some bonds left out, ±2 kJ/mol):

C[Si](C)(C)c1nnsn1

bond: radicals formed; enthalpy of homolysis (kJ/mol)
C-Si: C[Si](C)C + [c]1nnsn1; 461
C-H: [CH2][Si](C)(C)c1nnsn1 + [H] (hydrogen atom); 425
C-Si: [CH3] (methyl radical) + C[Si](C)c1nnsn1; 385

NC(CC=O)CC1CC1

C-H: NC(CC=O)CC1[CH]C1 + [H] (hydrogen atom); 452
C-H: NC(CC=O)C[C]1CC1 + [H] (hydrogen atom); 441
N-H: [NH]C(CC=O)CC1CC1 + [H] (hydrogen atom); 422
C-C: [CH2]C(N)CC=O + [CH]1CC1; 413
C-H: NC([CH]C1CC1)CC=O + [H] (hydrogen atom); 412
C-H: NC([CH]C=O)CC1CC1 + [H] (hydrogen atom); 383
C-H: N[C](CC=O)CC1CC1 + [H] (hydrogen atom); 377
C-H: NC(C[C]=O)CC1CC1 + [H] (hydrogen atom); 375
C-N: [NH2] (amino radical) + O=CC[CH]CC1CC1; 364
C-C: [CH2]C(N)CC1CC1 + [CH]=O (formyl radical); 356
C-C: N[CH]CC=O + [CH2]C1CC1; 333
C-C: N[CH]CC1CC1 + [CH2]C=O; 320

CC(=O)NCOC(=O)CC1CO1

N-H: CC(=O)[N]COC(=O)CC1CO1 + [H] (hydrogen atom); 462
C-H: CC(=O)NCOC(=O)C[C]1CO1 + [H] (hydrogen atom); 437
C-H: CC(=O)NCOC(=O)CC1[CH]O1 + [H] (hydrogen atom); 434
C-O: CC(=O)NC[O] + O=[C]CC1CO1; 424
C-N: CC([NH])=O + [CH2]OC(=O)CC1CO1; 414
C-H: CC(=O)N[CH]OC(=O)CC1CO1 + [H] (hydrogen atom); 414
C-N: C[C]=O (acetyl radical) + [NH]COC(=O)CC1CO1; 411
C-H: [CH2]C(=O)NCOC(=O)CC1CO1 + [H] (hydrogen atom); 411
C-H: CC(=O)NCOC(=O)[CH]C1CO1 + [H] (hydrogen atom); 387
C-C: [CH2]C(=O)OCNC(C)=O + [CH]1CO1; 383
C-C: CC(=O)NCO[C]=O + [CH2]C1CO1; 381
C-C: [CH3] (methyl radical) + O=[C]NCOC(=O)CC1CO1; 373
C-O: [CH2]NC(C)=O + [O]C(=O)CC1CO1; 366

Clc1ccc(-c2cccs2)cc1 (2-(4-chlorophenyl)thiophene)

C-C: Clc1cc[c]cc1 + [c]1cccs1; 517
C-H: Clc1ccc(-c2cc[c]s2)cc1 + [H] (hydrogen atom); 491
C-H: Clc1ccc(-c2c[c]cs2)cc1 + [H] (hydrogen atom); 482
C-H: Clc1ccc(-c2[c]ccs2)cc1 + [H] (hydrogen atom); 480
C-H: Clc1[c]cc(-c2cccs2)cc1 + [H] (hydrogen atom); 478
C-H: Clc1c[c]c(-c2cccs2)cc1 + [H] (hydrogen atom); 471
C-Cl: [Cl] (chlorine atom) + [c]1ccc(-c2cccs2)cc1; 405

CC(C)C1CCNO1

C-H: [CH2]C(C)C1CCNO1 + [H] (hydrogen atom); 426
C-H: CC(C)C1[CH]CNO1 + [H] (hydrogen atom); 414
C-H: C[C](C)C1CCNO1 + [H] (hydrogen atom); 408
C-H: CC(C)C1C[CH]NO1 + [H] (hydrogen atom); 397
C-H: CC(C)[C]1CCNO1 + [H] (hydrogen atom); 393
C-C: C[CH]C (isopropyl radical) + [CH]1CCNO1; 358
N-H: CC(C)C1CC[N]O1 + [H] (hydrogen atom); 326

CSc1ccc([N+](=O)[O-])cc1

C-H: CSc1c[c]c([N+](=O)[O-])cc1 + [H] (hydrogen atom); 483
C-H: CSc1[c]cc([N+](=O)[O-])cc1 + [H] (hydrogen atom); 472
C-H: [CH2]Sc1ccc([N+](=O)[O-])cc1 + [H] (hydrogen atom); 396
C-S: C[S] + O=[N+]([O-])c1cc[c]cc1; 366
C-N: CSc1cc[c]cc1 + O=[N+][O-]; 313
C-S: [CH3] (methyl radical) + O=[N+]([O-])c1ccc([S])cc1; 292

CC(=O)Nc1ccc2nc(S(C)(=O)=O)[nH]c2c1

C-H: CC(=O)Nc1c[c]c2nc(S(C)(=O)=O)[nH]c2c1 + [H] (hydrogen atom); 481
C-H: CC(=O)Nc1[c]c2[nH]c(S(C)(=O)=O)nc2cc1 + [H] (hydrogen atom); 479
C-H: CC(=O)Nc1[c]cc2nc(S(C)(=O)=O)[nH]c2c1 + [H] (hydrogen atom); 475
C-N: CC([NH])=O + CS(=O)(=O)c1nc2cc[c]cc2[nH]1; 463
C-H: [CH2]S(=O)(=O)c1nc2ccc(NC(C)=O)cc2[nH]1 + [H] (hydrogen atom); 438
N-H: CC(=O)Nc1ccc2c(c1)[N]C(S(C)(=O)=O)=N2 + [H] (hydrogen atom); 419
C-H: [CH2]C(=O)Nc1ccc2nc(S(C)(=O)=O)[nH]c2c1 + [H] (hydrogen atom); 409
N-H: CC(=O)[N]c1ccc2nc(S(C)(=O)=O)[nH]c2c1 + [H] (hydrogen atom); 401
C-C: [CH3] (methyl radical) + CS(=O)(=O)c1nc2ccc(N[C]=O)cc2[nH]1; 370
C-S: CC(=O)Nc1ccc2n[c][nH]c2c1 + C[S](=O)=O; 349
C-N: C[C]=O (acetyl radical) + CS(=O)(=O)c1nc2ccc([NH])cc2[nH]1; 347
C-S: CC(=O)Nc1ccc2nc([S](=O)=O)[nH]c2c1 + [CH3] (methyl radical); 310

CSc1ccc2c(S(C)(=O)=O)c[nH]c2c1

C-H: CSc1ccc2c(S(C)(=O)=O)[c][nH]c2c1 + [H] (hydrogen atom); 508
C-H: CSc1c[c]c2c(S(C)(=O)=O)c[nH]c2c1 + [H] (hydrogen atom); 478
C-H: CSc1[c]c2[nH]cc(S(C)(=O)=O)c2cc1 + [H] (hydrogen atom); 473
C-H: CSc1[c]cc2c(S(C)(=O)=O)c[nH]c2c1 + [H] (hydrogen atom); 470
C-H: [CH2]S(=O)(=O)c1c[nH]c2cc(SC)ccc12 + [H] (hydrogen atom); 435
C-H: [CH2]Sc1ccc2c(S(C)(=O)=O)c[nH]c2c1 + [H] (hydrogen atom); 390
N-H: CSc1ccc2c(c1)[N]C=C2S(C)(=O)=O + [H] (hydrogen atom); 385
C-S: CSc1ccc2[c]c[nH]c2c1 + C[S](=O)=O; 384
C-S: C[S] + CS(=O)(=O)c1c[nH]c2c[c]ccc12; 360
C-S: CSc1ccc2c([S](=O)=O)c[nH]c2c1 + [CH3] (methyl radical); 303
C-S: [CH3] (methyl radical) + CS(=O)(=O)c1c[nH]c2cc([S])ccc12; 275